Heats of reaction (computed, isolated molecules, 298.15 K, ±4 kJ/mol):

reaction,type,ΔH (kJ/mol),Gibbs energy of reaction (kJ/mol)
C#CC#Cc1nc(C#N)nn1C(N)OC + methane (C) ⇌ ethynylacetylene (C#CC#C) + COC(N)n1nc(C#N)nc1C,exchange of groups with methane,11,8
C#CC#Cc1nc(C#N)nn1C(N)OC + chlorine (ClCl) ⇌ C#CC#Cc1nc(C#N)nn1C(N)(Cl)OC + hydrogen chloride (Cl),chlorination of a saturated carbon,-118,-114